## Computed conformers of CC[C@@H]1CC[C@H](N[C@H]2CCCC[C@@H]2C[C@H](O)NC)CC1 (gas phase, atoms numbered as in the SMILES, hydrogens last, machine-learned potential, ±0.4 kJ/mol)

conformer: shape, relative energy (kJ/mol)
- 1: C1-C2-C3-C4 -173°; C5-C6-N7-C8 77°; C6-N7-C8-C9 84°; C12-C13-C14-C15 61°; C13-C14-C15-O16 176°; C2 on C3 equatorial; N7 on C6 axial; N7 on C8 axial; C14 on C13 axial, 0.00
- 2: C1-C2-C3-C4 -59°; C5-C6-N7-C8 -173°; C6-N7-C8-C9 174°; C12-C13-C14-C15 73°; C13-C14-C15-O16 -71°, 20.13
- 3: C1-C2-C3-C4 -168°; C5-C6-N7-C8 -175°; C6-N7-C8-C9 172°; C12-C13-C14-C15 175°; C13-C14-C15-O16 -55°, 20.59
- 4: C1-C2-C3-C4 -69°; C5-C6-N7-C8 61°; C6-N7-C8-C9 55°; C12-C13-C14-C15 62°; C13-C14-C15-O16 175°, 21.91
- 5: C1-C2-C3-C4 63°; C5-C6-N7-C8 165°; C6-N7-C8-C9 127°; C12-C13-C14-C15 166°; C13-C14-C15-O16 -57°, 23.23